Computed vibrations (isolated molecules, harmonic)

N#C[C@H]1C[C@H](C(F)(F)F)OC1=O, C6H4F3NO2

Vibrational wavenumbers, cm⁻¹: 57, 71, 84, 131, 192, 236, 261, 338, 378, 420, 494, 522, 538, 578, 602, 654, 715, 793, 813, 836, 976, 1005, 1029, 1081, 1123, 1166, 1172, 1210, 1242, 1292, 1303, 1317, 1348, 1383, 1439, 1507, 1885, 2307, 3085, 3100, 3126, 3162
Zero-point energy: 64.3 kcal/mol
Entropy at 298.15 K (vibrations below 60 cm^-1 counted as 60): 422.4 J/(mol K)
Rotational constants (GHz): 1.911, 0.629, 0.541

N#C[C@H]1C[C@@H](C(F)(F)F)OC1=O, C6H4F3NO2

Vibrational wavenumbers, cm⁻¹: 50, 59, 94, 139, 184, 223, 271, 325, 369, 421, 489, 509, 534, 568, 619, 655, 707, 740, 818, 864, 978, 998, 1054, 1097, 1127, 1166, 1193, 1213, 1235, 1291, 1299, 1327, 1364, 1380, 1449, 1508, 1884, 2308, 3059, 3079, 3095, 3165
Zero-point energy: 64.2 kcal/mol
Entropy at 298.15 K (vibrations below 60 cm^-1 counted as 60): 424.2 J/(mol K)
Rotational constants (GHz): 1.855, 0.593, 0.511

COCCC(=O)SCC(N)=O, C6H11NO3S

Vibrational wavenumbers, cm⁻¹: 20, 40, 59, 83, 108, 130, 177, 207, 226, 259, 310, 324, 414, 430, 486, 504, 538, 560, 609, 702, 738, 807, 851, 884, 898, 977, 1039, 1045, 1116, 1118, 1173, 1188, 1192, 1208, 1259, 1264, 1282, 1382, 1387, 1424, 1446, 1457, 1481, 1501, 1511, 1527, 1631, 1724, 1773, 2995, 3001, 3040, 3057, 3059, 3084, 3115, 3147, 3165, 3562, 3713
Zero-point energy: 110.7 kcal/mol
Entropy at 298.15 K (vibrations below 60 cm^-1 counted as 60): 474.3 J/(mol K)
Rotational constants (GHz): 1.550, 0.519, 0.448